# Reaction thermochemistry (calculated, gas phase, 298.15 K, machine-learned potential, ±4 kJ/mol)

| reaction | heat of reaction (kJ/mol) | Gibbs energy of reaction (kJ/mol) |
| --- | --- | --- |
| Cc1ccc(C(C)C)c2[nH]cc(Br)c12 + O[N+](=O)[O-] → Cc1ccc(C(C)C)c2[nH]c([N+](=O)[O-])c(Br)c12 + O | -114.0 | -106.8 |
| Cc1ccc(C(C)c2cccc3ccnnc23)cn1 + ClCl → Cc1ccc(C(C)c2cccc3cc(Cl)nnc23)cn1 + Cl | -120.1 | -117.8 |